Conformers, calculated (isolated molecules, atoms numbered as in the SMILES, hydrogens last, ±0.1 kcal/mol)

**N#C/C=C/[C@@H](C=O)C1CC1**

conformer	shape	energy above the lowest (kcal/mol)
1	C3-C4-C5-C6 -136°; C4-C5-C6-O7 -2°; C4-C5-C8-C9 84°	0.00
2	C3-C4-C5-C6 128°; C4-C5-C6-O7 6°; C4-C5-C8-C9 84°	0.40
3	C3-C4-C5-C6 108°; C4-C5-C6-O7 114°; C4-C5-C8-C9 79°	0.92
4	C3-C4-C5-C6 138°; C4-C5-C6-O7 6°; C4-C5-C8-C9 -34°	1.28
5	C3-C4-C5-C6 128°; C4-C5-C6-O7 30°; C4-C5-C8-C9 -145°	1.68

**N#C/C=C\[C@@H](C=O)C1CC1**

conformer	shape	energy above the lowest (kcal/mol)
1	C3-C4-C5-C6 138°; C4-C5-C6-O7 6°; C4-C5-C8-C9 154°	0.00
2	C3-C4-C5-C6 145°; C4-C5-C6-O7 6°; C4-C5-C8-C9 38°	1.38
3	C3-C4-C5-C6 135°; C4-C5-C6-O7 27°; C4-C5-C8-C9 -145°	1.89
4	C3-C4-C5-C6 -134°; C4-C5-C6-O7 -4°; C4-C5-C8-C9 157°	2.21

**N#C/C=C/[C@@H](S)C=O**

conformer	shape	energy above the lowest (kcal/mol)
1	C3-C4-C5-S6 109°; C4-C5-S6-H12 63°; C4-C5-C7-O8 -12°	0.00
2	C3-C4-C5-S6 -115°; C4-C5-S6-H12 63°; C4-C5-C7-O8 -17°	0.56
3	C3-C4-C5-S6 118°; C4-C5-S6-H12 174°; C4-C5-C7-O8 135°	0.74
4	C3-C4-C5-S6 119°; C4-C5-S6-H12 -37°; C4-C5-C7-O8 127°	1.88
5	C3-C4-C5-S6 107°; C4-C5-S6-H12 174°; C4-C5-C7-O8 -2°	1.91

**N#C/C=C\[C@@H](S)C=O**

conformer	shape	energy above the lowest (kcal/mol)
1	C3-C4-C5-S6 106°; C4-C5-S6-H12 64°; C4-C5-C7-O8 -12°	0.00
2	C3-C4-C5-S6 109°; C4-C5-S6-H12 -82°; C4-C5-C7-O8 -6°	1.18
3	C3-C4-C5-S6 116°; C4-C5-S6-H12 176°; C4-C5-C7-O8 137°	1.86
4	C3-C4-C5-S6 -66°; C4-C5-S6-H12 68°; C4-C5-C7-O8 -3°	2.79
5	C3-C4-C5-S6 -83°; C4-C5-S6-H12 155°; C4-C5-C7-O8 -151°	4.75

**N#CC[C@@H](C=O)/C=C\Br**

conformer	shape	energy above the lowest (kcal/mol)
1	C2-C3-C4-C5 178°; C3-C4-C5-O6 1°; C3-C4-C7-C8 150°	0.00
2	C2-C3-C4-C5 -73°; C3-C4-C5-O6 -7°; C3-C4-C7-C8 145°	0.21
3	C2-C3-C4-C5 171°; C3-C4-C5-O6 -20°; C3-C4-C7-C8 -77°	0.93
4	C2-C3-C4-C5 70°; C3-C4-C5-O6 12°; C3-C4-C7-C8 143°	0.97
5	C2-C3-C4-C5 -66°; C3-C4-C5-O6 134°; C3-C4-C7-C8 81°	1.44

**N#CC[C@@H](C=O)/C=C/C(=O)O**

conformer	shape	energy above the lowest (kcal/mol)
1	C2-C3-C4-C5 173°; C3-C4-C5-O6 2°; C3-C4-C7-C8 121°; C7-C8-C9-O10 -2°; C8-C9-O11-H18 -179°	0.00
2	C2-C3-C4-C5 175°; C3-C4-C5-O6 4°; C3-C4-C7-C8 128°; C7-C8-C9-O10 -179°; C8-C9-O11-H18 180°	0.34
3	C2-C3-C4-C5 -71°; C3-C4-C5-O6 -7°; C3-C4-C7-C8 130°; C7-C8-C9-O10 -180°; C8-C9-O11-H18 180°	0.95
4	C2-C3-C4-C5 -71°; C3-C4-C5-O6 -8°; C3-C4-C7-C8 131°; C7-C8-C9-O10 0°; C8-C9-O11-H18 -180°	1.07
5	C2-C3-C4-C5 -68°; C3-C4-C5-O6 -9°; C3-C4-C7-C8 -95°; C7-C8-C9-O10 0°; C8-C9-O11-H18 179°	1.29